Computed reaction enthalpies from bond strengths (gas phase, 298.15 K, bond dissociation enthalpies in kJ/mol, from a machine-learned potential, ±2 kJ/mol):

CSC1COC(C)C1 + methane, C → CCC1CC(SC)CO1 + hydrogen, [H][H]; broken C-H in CSC1COC(C)C1 429.7, C-H in methane, C 438.0; formed C-C in CCC1CC(SC)CO1 379.6, H-H in hydrogen, [H][H] 435.4; ΔH 867.7 - 815.0 = 52.7 kJ/mol

CSC1COC(CO)C1 + chloromethane, CCl → CSC1COC(C)C1 + OCCl; broken C-C in CSC1COC(CO)C1 355.2, C-Cl in chloromethane, CCl 349.7; formed C-C in CSC1COC(C)C1 363.6, C-Cl in OCCl 348.1; ΔH 704.9 - 711.7 = -6.8 kJ/mol